**Geometry (computed, gas phase, Å, at the energy minimum)**

**CCNC(=O)c1cccc(SC)c1, C10H13NOS**

Rotational constants (GHz): 1.347, 0.353, 0.293

26
CCNC(=O)c1cccc(SC)c1 C10H13NOS
C -1.652 0.900 2.644
H -1.600 -0.748 -0.334
H 2.853 1.371 -2.742
H 1.667 0.681 2.012
H 1.779 0.029 -3.163
H 3.048 -1.487 -1.664
H 2.398 0.818 0.032
C 0.603 0.583 1.850
C 0.989 -0.591 -0.371
C -0.286 1.056 2.813
C -4.122 -0.784 -0.147
H -2.338 1.271 3.394
C 0.108 -0.053 0.715
C -1.266 -0.229 0.551
H -3.650 -1.763 -0.113
H 3.482 -0.017 -3.634
C 3.123 -0.409 -1.543
H -3.740 -0.211 -0.988
H -5.196 -0.909 -0.259
C -2.153 0.251 1.509
C 2.789 0.289 -2.851
O 0.611 -1.475 -1.124
S -3.900 0.101 1.399
H 0.090 1.542 3.702
N 2.226 -0.038 -0.463
H 4.138 -0.174 -1.225

**O=CCOC(=O)/C=C\c1ccc(F)cc1, C11H9FO3**

Rotational constants (GHz): 1.037, 0.385, 0.307

24
O=CCOC(=O)/C=C\c1ccc(F)cc1 C11H9FO3
C 0.320 1.774 -2.746
O 2.756 1.799 -0.960
C 1.146 0.527 -2.552
C -0.589 -1.685 1.998
H 0.655 -0.300 -3.064
H 2.129 0.688 -2.997
C -2.709 -1.371 0.968
H -2.987 0.408 -0.184
F -3.964 -1.794 0.742
C -0.124 -0.500 1.423
O -0.233 2.365 -1.855
C -2.297 -0.173 0.410
H -2.247 -3.061 2.191
O 1.247 0.152 -1.194
H 0.244 2.111 -3.795
H 0.071 -2.265 2.629
C 1.247 -0.068 1.726
H -0.674 1.195 0.212
C 2.153 0.561 0.960
C -1.880 -2.140 1.763
C -0.999 0.259 0.641
H 3.086 0.869 1.410
H 1.567 -0.279 2.741
C 2.082 0.929 -0.467

**N#CCC(=O)C(=O)CC(=O)O, C6H5NO4**

Rotational constants (GHz): 2.098, 0.642, 0.566

16
N#CCC(=O)C(=O)CC(=O)O C6H5NO4
C 0.408 -1.040 0.007
C -1.564 -0.307 1.474
H -0.921 0.320 2.095
H 2.213 -1.171 -1.131
H -1.534 -1.308 1.904
C -2.923 0.216 1.473
H 2.598 2.310 -1.565
O 2.425 1.391 -1.807
C -0.956 -0.351 0.089
C 1.651 0.874 -0.848
N -4.003 0.626 1.484
O 1.277 1.491 0.117
O 0.693 -1.914 0.789
C 1.308 -0.569 -1.105
O -1.473 0.076 -0.911
H 0.800 -0.642 -2.066

**C=C[C@H]1[C@H](C#CC(=O)OC)O[C@@H](O)[C@@]1(NN)[P@](C)CCl, C12H18ClN2O4P**

Rotational constants (GHz): 0.444, 0.156, 0.132

38
C=C[C@H]1[C@H](C#CC(=O)OC)O[C@@H](O)[C@@]1(NN)[P@](C)CCl C12H18ClN2O4P
C 0.458 0.028 1.717
Cl 2.315 -1.560 -4.454
H 2.685 1.350 -3.821
C -2.216 -0.024 1.783
H 2.862 -0.600 2.656
C 3.090 -1.304 1.867
C 2.294 -1.489 0.812
C 1.073 0.298 -0.570
H 3.302 0.765 0.639
H -6.092 0.777 1.898
O -4.150 -0.297 0.507
C 1.559 1.503 0.259
C -5.750 -0.001 2.574
H 2.853 2.260 -2.314
H -6.148 0.149 3.570
O -4.323 0.068 2.722
H 0.441 -0.555 -3.451
H -1.764 -0.570 -0.658
H -0.704 1.293 -0.421
N -1.084 -0.428 -1.399
H 2.602 -2.202 0.056
C 0.987 -0.797 0.532
P 2.333 -0.068 -1.919
C -3.648 -0.101 1.587
O 0.925 1.362 1.528
C 2.254 1.515 -2.834
H 1.219 2.445 -0.168
H -6.038 -0.972 2.182
H 1.226 1.862 -2.935
H -1.606 -0.182 -2.228
C 1.296 -1.093 -3.054
H 0.837 -0.344 2.668
C -1.010 0.017 1.774
H 0.258 -1.545 0.219
H 4.010 -1.862 1.961
H 0.958 -2.006 -2.575
N -0.243 0.686 -1.091
O 2.937 1.619 0.380

**FC(F)(F)c1c[nH]c(S)n1, C4H3F3N2S**

Rotational constants (GHz): 2.868, 0.607, 0.549

13
FC(F)(F)c1c[nH]c(S)n1 C4H3F3N2S
C -0.498 1.392 -1.473
N -0.768 -0.688 -0.123
H -1.613 -2.917 0.925
H 1.795 1.331 0.471
S -0.511 -2.748 1.661
F -0.552 0.803 -2.670
C -0.059 0.456 -0.405
H 1.645 -0.756 1.940
N 0.989 -0.525 1.216
F -1.709 1.900 -1.232
C 1.029 0.583 0.403
C -0.107 -1.250 0.856
F 0.358 2.420 -1.568